## Computed reaction enthalpies from bond strengths (gas phase, 298.15 K, bond dissociation enthalpies in kJ/mol, machine-learned potential, ±2 kJ/mol)

CC#C[SiH2]OCNC(C)=O + Cl (hydrogen chloride) → CC#C[SiH2]OC(Cl)NC(C)=O + [H][H] (hydrogen); broken C-H in CC#C[SiH2]OCNC(C)=O 390.2, Cl-H in Cl (hydrogen chloride) 431.1; formed C-Cl in CC#C[SiH2]OC(Cl)NC(C)=O 338.5, H-H in [H][H] (hydrogen) 435.4; ΔH 821.3 - 773.9 = 47.4 kJ/mol